## Calculated geometry of CN(C)[C@@]1(O)C[C@@H]2c3nncnc3C[C@H]2[C@@H]1C(F)(F)S(C)(=O)=O, C13H18F2N4O3S (isolated molecules, Å, at the energy minimum)

Rotational constants (GHz): 0.452, 0.167, 0.138

41
C13H18F2N4O3S
C -1.295 2.756 0.370
N -1.051 1.845 -0.746
C -1.934 2.228 -1.848
C -1.161 0.435 -0.372
O -2.418 0.072 0.140
C -0.919 -0.464 -1.610
C 0.587 -0.436 -1.692
C 1.530 -1.312 -2.450
N 1.421 -1.804 -3.661
N 2.470 -2.530 -4.110
C 3.522 -2.680 -3.325
N 3.702 -2.207 -2.069
C 2.674 -1.518 -1.638
C 2.493 -0.883 -0.275
C 0.965 -0.804 -0.259
C 0.087 0.123 0.586
C -0.183 -0.551 1.915
F 1.000 -0.962 2.454
F -0.955 -1.650 1.813
S -0.917 0.521 3.220
C -0.954 -0.560 4.608
O 0.016 1.579 3.451
O -2.268 0.821 2.838
H -2.333 2.727 0.723
H -0.645 2.543 1.214
H -1.080 3.769 0.039
H -2.976 1.943 -1.668
H -1.602 1.798 -2.788
H -1.887 3.310 -1.953
H -2.574 0.508 0.987
H -1.451 -0.118 -2.487
H -1.276 -1.465 -1.368
H 0.897 0.602 -1.872
H 4.331 -3.261 -3.744
H 2.945 0.113 -0.268
H 2.939 -1.475 0.520
H 0.600 -1.827 -0.114
H 0.615 1.051 0.801
H -1.574 -1.418 4.368
H 0.061 -0.846 4.861
H -1.403 0.026 5.408